## Conformers of COc1ccc(C[C@@H](O)c2ccc(N)cc2)cc1, computed (isolated molecules, atoms numbered as in the SMILES, hydrogens last, ±0.4 kJ/mol)

conformer: shape | energy above the lowest (kJ/mol)
1: C1-O2-C3-C4 0°; C5-C6-C7-C8 91°; C6-C7-C8-O9 174°; C7-C8-O9-H27 172°; C7-C8-C10-C11 101° | 0.00
2: C1-O2-C3-C4 178°; C5-C6-C7-C8 -86°; C6-C7-C8-O9 175°; C7-C8-O9-H27 172°; C7-C8-C10-C11 101° | 0.34
3: C1-O2-C3-C4 0°; C5-C6-C7-C8 -97°; C6-C7-C8-O9 60°; C7-C8-O9-H27 -51°; C7-C8-C10-C11 83° | 2.04
4: C1-O2-C3-C4 0°; C5-C6-C7-C8 81°; C6-C7-C8-O9 -66°; C7-C8-O9-H27 171°; C7-C8-C10-C11 97° | 2.52
5: C1-O2-C3-C4 0°; C5-C6-C7-C8 82°; C6-C7-C8-O9 60°; C7-C8-O9-H27 -52°; C7-C8-C10-C11 -95° | 2.95